Calculated conformers (gas phase, atoms numbered as in the SMILES, hydrogens last, machine-learned potential, ±0.1 kcal/mol)

**COC(=O)[C@@H]1C[C@@H]2[C@H]3NCO[C@H]3CCN[C@H]21**

conformer,shape,ΔE (kcal/mol)
1,C1-O2-C3-O4 0°; O2-C3-C5-C6 -60°,0.00
2,C1-O2-C3-O4 -1°; O2-C3-C5-C6 171°,0.04
3,C1-O2-C3-O4 0°; O2-C3-C5-C6 -126°,0.10
4,C1-O2-C3-O4 0°; O2-C3-C5-C6 -169°,0.17
5,C1-O2-C3-O4 0°; O2-C3-C5-C6 46°,1.09

**CC(=O)OCOC(=O)OCC(C)C**

conformer,shape,ΔE (kcal/mol)
1,C1-C2-O4-C5 -177°; C2-O4-C5-O6 85°; O4-C5-O6-C7 83°; C5-O6-C7-O8 5°; O6-C7-O9-C10 -176°,0.00
2,C1-C2-O4-C5 -178°; C2-O4-C5-O6 83°; O4-C5-O6-C7 81°; C5-O6-C7-O8 5°; O6-C7-O9-C10 178°,0.06
3,C1-C2-O4-C5 -178°; C2-O4-C5-O6 84°; O4-C5-O6-C7 84°; C5-O6-C7-O8 5°; O6-C7-O9-C10 -176°,0.21
4,C1-C2-O4-C5 178°; C2-O4-C5-O6 -179°; O4-C5-O6-C7 81°; C5-O6-C7-O8 3°; O6-C7-O9-C10 -178°,0.32
5,C1-C2-O4-C5 -178°; C2-O4-C5-O6 178°; O4-C5-O6-C7 -81°; C5-O6-C7-O8 -2°; O6-C7-O9-C10 179°,0.36

**C=C[C@@H]1CCC[C@@H](C=O)C1**

conformer,shape,ΔE (kcal/mol)
1,C1-C2-C3-C4 -121°; C6-C7-C8-O9 131°; C2 on C3 equatorial; C8 on C7 axial,0.00
2,C1-C2-C3-C4 122°; C6-C7-C8-O9 -9°; C2 on C3 equatorial; C8 on C7 axial,0.33
3,C1-C2-C3-C4 136°; C6-C7-C8-O9 125°; C2 on C3 axial; C8 on C7 equatorial,1.03
4,C1-C2-C3-C4 -10°; C6-C7-C8-O9 124°; C2 on C3 axial; C8 on C7 equatorial,1.12
5,C1-C2-C3-C4 -9°; C6-C7-C8-O9 2°; C2 on C3 axial; C8 on C7 equatorial,1.21

**O=C(OB(O)O)c1cc(CF)c2nnncc2c1**

conformer,shape,ΔE (kcal/mol)
1,O1-C2-O3-B4 0°; C2-O3-B4-O5 -1°; O3-B4-O5-H19 0°; O3-B4-O6-H20 0°; O1-C2-C7-C8 179°; hydrogen bond O5-H···O1 1.91 Å,0.00
2,O1-C2-O3-B4 1°; C2-O3-B4-O5 0°; O3-B4-O5-H19 -1°; O3-B4-O6-H20 180°; O1-C2-C7-C8 1°; hydrogen bond O5-H···O1 1.90 Å,0.09
3,O1-C2-O3-B4 21°; C2-O3-B4-O5 -142°; O3-B4-O5-H19 -174°; O3-B4-O6-H20 -180°; O1-C2-C7-C8 177°,7.00

**CC(=O)[C@@H]1CC[C@@H](O)C[C@@H]1C=O**

conformer,shape,ΔE (kcal/mol)
1,C1-C2-C4-C5 -98°; C6-C7-O8-H22 -59°; C9-C10-C11-O12 -132°; C2 on C4 axial; O8 on C7 axial; C11 on C10 equatorial,0.00
2,C1-C2-C4-C5 -48°; C6-C7-O8-H22 -180°; C9-C10-C11-O12 27°; C2 on C4 axial; O8 on C7 axial; C11 on C10 equatorial,1.08
3,C1-C2-C4-C5 -12°; C6-C7-O8-H22 -179°; C9-C10-C11-O12 -129°; C2 on C4 equatorial; O8 on C7 equatorial; C11 on C10 axial,1.23
4,C1-C2-C4-C5 -11°; C6-C7-O8-H22 59°; C9-C10-C11-O12 -130°; C2 on C4 equatorial; O8 on C7 equatorial; C11 on C10 axial,1.48
5,C1-C2-C4-C5 169°; C6-C7-O8-H22 -55°; C9-C10-C11-O12 -139°; C2 on C4 equatorial; O8 on C7 equatorial; C11 on C10 axial,2.11

**CC(=O)[C@@H]1CC[C@@H](O)C[C@H]1C=O**

conformer,shape,ΔE (kcal/mol)
1,C1-C2-C4-C5 -99°; C6-C7-O8-H22 -57°; C9-C10-C11-O12 124°; C2 on C4 equatorial; O8 on C7 equatorial; C11 on C10 equatorial,0.00
2,C1-C2-C4-C5 -98°; C6-C7-O8-H22 59°; C9-C10-C11-O12 122°; C2 on C4 equatorial; O8 on C7 equatorial; C11 on C10 equatorial,0.36